Conformers (computed, isolated molecules, atoms numbered as in the SMILES, hydrogens last, machine-learned potential, ±0.1 kcal/mol)

**CC(=O)Nc1ccc2ccc([N+](=O)[O-])nc2c1**

conformer: shape | relative energy (kcal/mol)
1: C1-C2-N4-C5 -178°; C2-N4-C5-C6 -1°; C10-C11-N12-O13 -1° | 0.00
2: C1-C2-N4-C5 -178°; C2-N4-C5-C6 180°; C10-C11-N12-O13 1° | 0.86
3: C1-C2-N4-C5 1°; C2-N4-C5-C6 -148°; C10-C11-N12-O13 -1° | 3.08
4: C1-C2-N4-C5 5°; C2-N4-C5-C6 -49°; C10-C11-N12-O13 1° | 3.64

**NN(C(=O)O)c1c(C=O)cc(NB(O)O)c2c(Br)ccnc12**

1: H23-N1-N2-C3 131°; N1-N2-C3-O4 174°; N2-C3-O5-H25 3°; N1-N2-C6-C7 128°; C6-C7-C8-O9 178°; hydrogen bond N1-H···N21 2.09 Å | 0.00
2: H23-N1-N2-C3 133°; N1-N2-C3-O4 175°; N2-C3-O5-H25 -178°; N1-N2-C6-C7 121°; C6-C7-C8-O9 178°; hydrogen bond N1-H···N21 2.19 Å | 3.37
3: H23-N1-N2-C3 62°; N1-N2-C3-O4 -14°; N2-C3-O5-H25 177°; N1-N2-C6-C7 104°; C6-C7-C8-O9 179° | 3.82
4: H23-N1-N2-C3 -52°; N1-N2-C3-O4 166°; N2-C3-O5-H25 -177°; N1-N2-C6-C7 108°; C6-C7-C8-O9 -180° | 5.11
5: H23-N1-N2-C3 -80°; N1-N2-C3-O4 1°; N2-C3-O5-H25 179°; N1-N2-C6-C7 -76°; C6-C7-C8-O9 8° | 5.93

**CC(=O)CC(=O)SCCN**

1: C1-C2-C4-C5 42°; C2-C4-C5-O6 -95°; C4-C5-S7-C8 -173°; C5-S7-C8-C9 92°; S7-C8-C9-N10 -60° | 0.00
2: C1-C2-C4-C5 77°; C2-C4-C5-O6 -67°; C4-C5-S7-C8 -179°; C5-S7-C8-C9 -82°; S7-C8-C9-N10 -64° | 0.75
3: C1-C2-C4-C5 -174°; C2-C4-C5-O6 91°; C4-C5-S7-C8 168°; C5-S7-C8-C9 -73°; S7-C8-C9-N10 -57° | 1.09
4: C1-C2-C4-C5 -70°; C2-C4-C5-O6 -1°; C4-C5-S7-C8 180°; C5-S7-C8-C9 82°; S7-C8-C9-N10 62° | 1.60
5: C1-C2-C4-C5 69°; C2-C4-C5-O6 6°; C4-C5-S7-C8 -179°; C5-S7-C8-C9 -82°; S7-C8-C9-N10 179° | 1.76